**Conformers (computed, gas phase, atoms numbered as in the SMILES, hydrogens last, ±0.004 eV)**

CC(C)[C@@H]1CN[C@@H]2N[C@@H](N)C[C@H]2C1

conformer: shape, relative energy (eV)
- 1: C1-C2-C4-C5 -63°; N8-C9-N10-H28 -63°; C2 on C4 axial; N8 on C7 equatorial; C11 on C12 equatorial, 0.000
- 2: C1-C2-C4-C5 -68°; N8-C9-N10-H28 84°; C2 on C4 axial; N8 on C7 equatorial; C11 on C12 equatorial, 0.022
- 3: C1-C2-C4-C5 -178°; N8-C9-N10-H28 -59°, 0.055
- 4: C1-C2-C4-C5 57°; N8-C9-N10-H28 -58°, 0.072
- 5: C1-C2-C4-C5 -162°; N8-C9-N10-H28 -64°; C2 on C4 axial; N8 on C7 equatorial; C11 on C12 equatorial, 0.095

C1C[C@@H](NC[C@@H]2C[C@H]3CNCS[C@@H]3C2)CO1

- 1: C2-C3-N4-C5 -82°; C3-N4-C5-C6 179°; N4-C5-C6-C7 -66°; C7 on C8 equatorial; C14 on C13 equatorial, 0.000
- 2: C2-C3-N4-C5 -82°; C3-N4-C5-C6 -177°; N4-C5-C6-C7 -180°; C7 on C8 equatorial; C14 on C13 equatorial, 0.008
- 3: C2-C3-N4-C5 -173°; C3-N4-C5-C6 179°; N4-C5-C6-C7 179°; C7 on C8 equatorial; C14 on C13 equatorial, 0.016
- 4: C2-C3-N4-C5 -71°; C3-N4-C5-C6 -176°; N4-C5-C6-C7 -66°; C7 on C8 equatorial; C14 on C13 equatorial, 0.042
- 5: C2-C3-N4-C5 -81°; C3-N4-C5-C6 -69°; N4-C5-C6-C7 -68°; C7 on C8 equatorial; C14 on C13 equatorial, 0.060

C[C@@H](NO)c1cc[nH]n1

- 1: C1-C2-N3-O4 -73°; C2-N3-O4-H15 124°; C1-C2-C5-C6 -55°, 0.000
- 2: C1-C2-N3-O4 -165°; C2-N3-O4-H15 -115°; C1-C2-C5-C6 -80°, 0.008
- 3: C1-C2-N3-O4 -177°; C2-N3-O4-H15 -63°; C1-C2-C5-C6 65°; hydrogen bond O4-H···N9 2.09 Å, 0.021
- 4: C1-C2-N3-O4 -52°; C2-N3-O4-H15 -125°; C1-C2-C5-C6 124°, 0.033
- 5: C1-C2-N3-O4 54°; C2-N3-O4-H15 114°; C1-C2-C5-C6 -161°, 0.044

18
C[C@@H](NO)c1cc[nH]n1 conformer 1, 0.000 eV
C -1.434 1.094 0.788
C -0.314 0.903 -0.219
N 0.900 1.581 0.257
O 0.683 2.997 0.113
C 0.039 -0.538 -0.408
C 0.409 -1.487 0.571
C 0.637 -2.645 -0.133
N 0.409 -2.350 -1.433
N 0.046 -1.072 -1.627
H -1.658 2.153 0.901
H -2.334 0.581 0.454
H -1.141 0.692 1.757
H -0.616 1.303 -1.191
H 1.631 1.392 -0.422
H 0.836 3.324 1.002
H 0.500 -1.338 1.631
H 0.937 -3.629 0.179
H 0.472 -2.963 -2.223

18
C[C@@H](NO)c1cc[nH]n1 conformer 2, 0.008 eV
C 1.599 -1.395 0.264
C 0.109 -1.086 0.211
N -0.378 -1.022 1.589
O -1.812 -1.088 1.555
C -0.158 0.221 -0.465
C -0.050 1.521 0.078
C -0.363 2.360 -0.966
N -0.623 1.566 -2.028
N -0.511 0.256 -1.745
H 2.125 -0.627 0.830
H 1.780 -2.363 0.733
H 2.005 -1.421 -0.745
H -0.414 -1.864 -0.352
H -0.123 -1.891 2.045
H -2.072 -0.230 1.895
H 0.211 1.792 1.084
H -0.423 3.431 -1.034
H -0.905 1.842 -2.949

18
C[C@@H](NO)c1cc[nH]n1 conformer 3, 0.021 eV
C 0.688 1.145 1.712
C 1.022 0.183 0.580
N 1.435 -1.079 1.179
O 1.821 -2.007 0.170
C -0.135 0.055 -0.376
C -0.697 1.036 -1.221
C -1.736 0.399 -1.859
N -1.749 -0.869 -1.398
N -0.780 -1.103 -0.494
H 1.550 1.266 2.364
H 0.399 2.117 1.317
H -0.146 0.762 2.301
H 1.887 0.558 0.029
H 0.627 -1.492 1.639
H 1.021 -2.159 -0.354
H -0.390 2.059 -1.344
H -2.450 0.742 -2.586
H -2.367 -1.614 -1.656

18
C[C@@H](NO)c1cc[nH]n1 conformer 4, 0.033 eV
C -1.373 -1.208 0.801
C 0.026 -0.912 0.277
N 0.313 -1.526 -1.026
O -0.001 -2.929 -0.932
C 0.256 0.557 0.101
C 1.265 1.372 0.654
C 1.020 2.628 0.149
N -0.064 2.509 -0.648
N -0.551 1.259 -0.692
H -2.119 -0.795 0.122
H -1.524 -2.281 0.889
H -1.514 -0.749 1.779
H 0.772 -1.297 0.973
H -0.381 -1.167 -1.677
H 0.823 -3.337 -1.204
H 2.055 1.079 1.322
H 1.518 3.570 0.288
H -0.521 3.229 -1.175

COC(=O)[C@@H]1N[C@H](Oc2nnc(F)[nH]2)CS1

- 1: C1-O2-C3-O4 3°; O2-C3-C5-N6 -173°; N6-C7-O8-C9 68°; C7-O8-C9-N10 83°; hydrogen bond N14-H···O4 1.87 Å, 0.000
- 2: C1-O2-C3-O4 4°; O2-C3-C5-N6 -162°; N6-C7-O8-C9 -71°; C7-O8-C9-N10 -140°; hydrogen bond N14-H···O4 1.91 Å, 0.122
- 3: C1-O2-C3-O4 3°; O2-C3-C5-N6 -162°; N6-C7-O8-C9 165°; C7-O8-C9-N10 4°; hydrogen bond N6-H···O4 2.20 Å, 0.123
- 4: C1-O2-C3-O4 3°; O2-C3-C5-N6 -163°; N6-C7-O8-C9 75°; C7-O8-C9-N10 140°; hydrogen bond N14-H···N6 2.25 Å, 0.165

C=C[C@@H](O/C=C/OC)C1CC1

- 1: C1-C2-C3-O4 121°; C2-C3-O4-C5 -71°; C3-O4-C5-C6 -139°; C5-C6-O7-C8 -3°; C2-C3-C9-C10 -157°, 0.000
- 2: C1-C2-C3-O4 -135°; C2-C3-O4-C5 66°; C3-O4-C5-C6 134°; C5-C6-O7-C8 2°; C2-C3-C9-C10 159°, 0.032
- 3: C1-C2-C3-O4 -139°; C2-C3-O4-C5 -78°; C3-O4-C5-C6 1°; C5-C6-O7-C8 0°; C2-C3-C9-C10 159°, 0.066
- 4: C1-C2-C3-O4 127°; C2-C3-O4-C5 -144°; C3-O4-C5-C6 -17°; C5-C6-O7-C8 0°; C2-C3-C9-C10 -72°, 0.083
- 5: C1-C2-C3-O4 9°; C2-C3-O4-C5 76°; C3-O4-C5-C6 143°; C5-C6-O7-C8 2°; C2-C3-C9-C10 -29°, 0.093

C=C[C@@H](O/C=C\OC)C1CC1

- 1: C1-C2-C3-O4 -9°; C2-C3-O4-C5 -75°; C3-O4-C5-C6 -3°; C5-C6-O7-C8 138°; C2-C3-C9-C10 155°, 0.000
- 2: C1-C2-C3-O4 122°; C2-C3-O4-C5 -71°; C3-O4-C5-C6 -159°; C5-C6-O7-C8 162°; C2-C3-C9-C10 -86°, 0.007
- 3: C1-C2-C3-O4 122°; C2-C3-O4-C5 -70°; C3-O4-C5-C6 152°; C5-C6-O7-C8 -15°; C2-C3-C9-C10 -155°, 0.007
- 4: C1-C2-C3-O4 123°; C2-C3-O4-C5 -70°; C3-O4-C5-C6 165°; C5-C6-O7-C8 -171°; C2-C3-C9-C10 -85°, 0.011
- 5: C1-C2-C3-O4 123°; C2-C3-O4-C5 -70°; C3-O4-C5-C6 -162°; C5-C6-O7-C8 -4°; C2-C3-C9-C10 -157°, 0.014